**Calculated deprotonation enthalpies (isolated molecules, 298.15 K, ±0.5 kcal/mol)**

CCOCOC(C)=O

| ion formed | atom | deprotonation enthalpy (kcal/mol) |
| --- | --- | --- |
| [CH2-]C(=O)OCOCC | C | 366.4 |

C[N+](C)([O-])CCC(=O)O

| ion formed | atom | deprotonation enthalpy (kcal/mol) |
| --- | --- | --- |
| C[N+](C)([O-])CCC(=O)[O-] | O | 342.6 |
| C[N+](C)([O-])C[CH-]C(=O)O | C | 359.8 |

O=S(=O)(CCO)NCF

| ion formed | atom | deprotonation enthalpy (kcal/mol) |
| --- | --- | --- |
| O=S(=O)(CCO)[N-]CF | N | 331.2 |
| O=S(=O)([CH-]CO)NCF | C | 358.4 |